Isomers (calculated, isolated molecules, 298.15 K, from a machine-learned potential, ±0.2 kcal/mol)

C9H12ClN3OS:

isomer: enthalpy above the lowest of these (kcal/mol)
Cl[C@@H]1CCCS[C@@H]1COc1nccnn1: 0.4
Cl[C@@H]1CCCS[C@H]1COc1nccnn1: 0.0

C5H6ClN:

C/C(=C/Cl)CC#N: 0.1
C/C(=C\Cl)CC#N: 0.0